A distorted molecule: calculated positions (Å), relaxed positions (Å), forces (eV/Å, ±0.009) and work on the way back, half of force times distance (eV); atoms in the order of the SMILES, hydrogens last

## CSSCc1ccc(C#N)cc1

21
positions, relaxed positions, forces, work
C -1.966 0.689 -1.683 -1.930 0.798 -1.651 5.407 3.490 -0.133 0.285
S -1.729 -0.932 -2.344 -1.807 -0.867 -2.350 -2.143 -0.490 0.232 0.067
S 0.136 -0.978 -2.834 0.139 -0.988 -2.914 2.012 0.347 -1.117 0.046
C 0.995 -1.612 -1.395 0.957 -1.701 -1.441 1.457 -1.466 0.591 0.024
C 0.799 -0.780 -0.094 0.794 -0.851 -0.224 -1.053 -6.550 -5.349 0.583
C 1.492 0.268 -0.155 1.525 0.332 -0.081 2.059 8.009 5.481 0.493
C 1.324 1.151 1.038 1.325 1.160 1.010 1.638 -0.937 -0.658 0.006
C 0.457 0.743 2.086 0.377 0.812 1.977 2.296 -1.781 -6.068 0.177
C 0.299 1.572 3.088 0.158 1.672 3.103 -3.558 6.897 8.695 0.661
N -0.103 2.335 3.961 -0.019 2.368 4.012 2.262 -3.537 -3.950 -0.064
C -0.302 -0.405 1.842 -0.354 -0.370 1.849 -2.914 2.383 5.778 0.138
C -0.136 -1.154 0.829 -0.140 -1.193 0.752 -0.318 -3.576 -3.544 0.207
H -1.317 0.859 -0.743 -1.366 0.878 -0.725 -1.155 -0.576 -1.167 0.012
H -1.446 1.605 -2.393 -1.583 1.529 -2.376 -1.810 -2.670 1.465 0.238
H -2.938 0.918 -1.437 -2.989 0.959 -1.449 -2.334 0.296 0.213 0.064
H 0.560 -2.587 -1.207 0.564 -2.702 -1.281 0.159 -0.426 -0.125 0.029
H 2.141 -1.804 -1.752 2.004 -1.778 -1.739 -2.668 0.745 1.031 0.199
H 2.216 0.593 -0.832 2.244 0.609 -0.840 0.720 -0.023 -1.342 0.015
H 2.068 1.985 1.180 1.890 2.073 1.121 -1.285 -0.712 -0.099 0.086
H -1.164 -0.648 2.487 -1.082 -0.633 2.602 0.781 0.323 0.147 0.043
H -0.785 -2.019 0.667 -0.710 -2.106 0.646 0.446 0.257 -0.080 0.006

Sum of the work: 3.316 eV. Energy above the relaxed shape: 3.253 eV